Bonds broken and formed (calculated, gas phase, 298.15 K, bond dissociation enthalpies in kJ/mol, ±1.9 kJ/mol):

OCPCB(O)O + bromine, BrBr → OB(O)CPBr + OCBr
Broken: P-C in OCPCB(O)O 286.9, Br-Br in bromine, BrBr 192.5
Formed: P-Br in OB(O)CPBr 290.2, C-Br in OCBr 287.5
ΔH = 479.4 - 577.7 = -98.3 kJ/mol

COCC(=O)Br + hydrogen chloride, Cl → O=C(Br)CCl + methanol, CO
Broken: C-O in COCC(=O)Br 332.9, Cl-H in hydrogen chloride, Cl 431.1
Formed: C-Cl in O=C(Br)CCl 315.8, O-H in methanol, CO 438.1
ΔH = 764.0 - 753.9 = 10.1 kJ/mol